# Reaction energies (computed, gas phase, 298.15 K, ±0.9 kcal/mol)

reaction,type,reaction enthalpy (kcal/mol),Gibbs energy of reaction (kcal/mol),log10 K
CC(Cl)CNS(=O)(=O)c1cccc(C(=O)O)c1 + Cl (hydrogen chloride) → CCCNS(=O)(=O)c1cccc(C(=O)O)c1 + ClCl (chlorine),reverse of the chlorination of a saturated carbon,32.2,30.8,-22.5
CC (ethane) + CCNS(=O)(=O)c1cccc(C(=O)O)c1 → CCCNS(=O)(=O)c1cccc(C(=O)O)c1 + C (methane),reverse of the exchange of groups with methane,-2.8,-1.8,1.3